Calculated positions (Å) and forces (eV/Å, ±0.009), one bond to hydrogen stretched or pressed. Atoms in the order of the SMILES, hydrogens last

molecule	bond	relaxed length (Å)	length (Å)	force on H, away from its neighbour (eV/Å)	energy above the relaxed shape (eV)
N[C@@H](Br)C(=O)NC[C@H]1CO1	C7–H16	1.088	1.001	3.764	0.151
CC(=O)/C=C/N(C)CC(C)=O	C8–H20	1.092	0.961	6.272	0.359

N[C@@H](Br)C(=O)NC[C@H]1CO1:

atom	x (Å)	y (Å)	z (Å)	Fx (eV/Å)	Fy (eV/Å)	Fz (eV/Å)
N1	-2.647	-0.261	1.962	-0.024	0.007	0.031
C2	-1.266	-0.153	1.887	0.027	0.026	0.011
Br3	-0.236	-1.206	3.306	0.002	-0.004	0.001
C4	-0.768	-0.736	0.573	0.046	0.047	0.013
O5	-1.416	-1.583	-0.010	-0.015	-0.041	-0.039
N6	0.402	-0.226	0.135	0.039	0.059	0.080
C7	1.083	-0.756	-1.020	2.334	1.856	1.924
C8	1.671	0.352	-1.851	0.055	0.004	0.018
C9	1.052	1.668	-1.946	0.005	0.016	-0.027
O10	2.203	1.455	-1.113	0.008	0.001	-0.001
H11	-2.969	-1.148	1.601	-0.006	-0.008	-0.006
H12	-3.032	-0.049	2.869	0.009	-0.009	-0.029
H13	-0.910	0.852	2.085	-0.005	-0.011	-0.004
H14	0.921	0.396	0.733	-0.017	-0.013	-0.008
H15	1.881	-1.436	-0.713	0.054	0.035	0.036
H16	0.419	-1.282	-1.553	-2.488	-1.974	-2.021
H17	2.302	0.021	-2.668	-0.005	0.009	0.002
H18	0.133	1.856	-1.409	-0.015	0.007	0.015
H19	1.235	2.279	-2.820	-0.002	-0.006	0.005

CC(=O)/C=C/N(C)CC(C)=O:

atom	x (Å)	y (Å)	z (Å)	Fx (eV/Å)	Fy (eV/Å)	Fz (eV/Å)
C1	-2.223	1.248	2.985	0.008	-0.016	0.000
C2	-1.959	1.154	1.502	-0.011	0.011	-0.003
O3	-2.863	1.296	0.693	0.014	-0.004	0.006
C4	-0.574	0.870	1.110	-0.026	0.003	0.047
C5	-0.288	0.742	-0.206	0.056	-0.017	-0.088
N6	0.928	0.518	-0.760	0.084	-0.023	0.079
C7	2.069	0.303	0.100	-0.012	0.008	0.043
C8	1.024	0.028	-2.117	4.752	-1.885	3.022
C9	1.072	-1.497	-2.206	0.143	-0.032	0.032
C10	0.067	-2.259	-1.386	-0.032	-0.023	-0.022
O11	1.891	-2.041	-2.912	-0.029	-0.018	-0.002
H12	-2.004	0.290	3.459	0.003	0.005	-0.001
H13	-1.568	1.992	3.439	-0.006	0.003	-0.005
H14	-3.262	1.511	3.158	0.001	0.004	-0.001
H15	0.175	0.763	1.881	-0.005	0.001	-0.008
H16	-1.109	0.839	-0.908	-0.006	0.001	0.002
H17	2.969	0.257	-0.508	0.004	-0.001	-0.005
H18	2.160	1.131	0.802	0.006	-0.009	0.005
H19	1.982	-0.627	0.673	0.001	0.009	0.001
H20	0.256	0.334	-2.607	-5.024	2.004	-3.175
H21	1.919	0.418	-2.599	0.067	-0.036	0.052
H22	0.240	-2.091	-0.323	0.003	0.004	0.012
H23	0.144	-3.318	-1.610	-0.004	0.020	0.003
H24	-0.942	-1.901	-1.596	0.013	-0.009	0.005